Enthalpies of isomers of C15H13NO5 (computed, gas phase, 298.15 K, machine-learned potential, ±0.04 eV):

isomer,ΔH relative to the lowest isomer listed (eV)
COc1ccccc1C#C[C@](O)(CO)C(=O)c1cnoc1,3.936
C#CCC(=O)c1c(NC(=O)[C@H]2CO2)ccc(C)c1C(=O)O,2.287
COC(=O)Oc1[nH]ccc1/C=C/c1cccc(C(=O)O)c1,0.000